Tautomeric equilibria, computed (gas phase, 298.15 K, from a machine-learned potential, ±0.014 eV)

{"tautomer_a": "Nc1cc2ccc(CO)cc2o1", "tautomer_b": "N=C1Cc2ccc(CO)cc2O1", "delta_h_a_to_b_ev": 0.054, "delta_g_a_to_b_ev": 0.051, "b_at_equilibrium": 12}
{"tautomer_a": "Nc1c[nH]c(N)n1", "tautomer_b": "N=c1[nH]cc(N)[nH]1", "delta_h_a_to_b_ev": 0.531, "delta_g_a_to_b_ev": 0.541, "b_at_equilibrium": "<1"}
{"tautomer_a": "Nc1c[nH]c(N)n1", "tautomer_b": "Nc1cnc(N)[nH]1", "delta_h_a_to_b_ev": 0.101, "delta_g_a_to_b_ev": 0.082, "b_at_equilibrium": 4}